# Acidities, calculated (gas phase, 298.15 K, from a machine-learned potential, ±0.6 kcal/mol)

## COC(=O)CN(C)C(=O)CC(C)C

ion formed,atom,deprotonation enthalpy (kcal/mol)
COC(=O)[CH-]N(C)C(=O)CC(C)C,C,356.6
COC(=O)CN(C)C(=O)[CH-]C(C)C,C,371.4

## COC(=O)CN(C)C(=O)CC(N)=O

ion formed,atom,deprotonation enthalpy (kcal/mol)
COC(=O)CN(C)C(=O)[CH-]C(N)=O,C,347.1
COC(=O)[CH-]N(C)C(=O)CC(N)=O,C,351.6
COC(=O)CN(C)C(=O)CC([NH-])=O,N,354.3